**Computed electron affinities of radicals (isolated molecules, 298.15 K, ±0.5 kcal/mol)**

radical: anion | electron affinity (kcal/mol)
[NH]C(=O)c1cc(F)no1: [NH-]C(=O)c1cc(F)no1 | 84.2